# Conformers of OB(O)c1ccc(-c2ccc(F)cc2)s1 (computed, isolated molecules, atoms numbered as in the SMILES, hydrogens last, ±0.1 kcal/mol)

conformer: shape | energy above the lowest (kcal/mol)
1: H16-O1-B2-O3 0°; O1-B2-O3-H17 -180°; O1-B2-C4-C5 -179°; C6-C7-C8-C9 153° | 0.00
2: H16-O1-B2-O3 -180°; O1-B2-O3-H17 0°; O1-B2-C4-C5 -179°; C6-C7-C8-C9 152° | 0.02
3: H16-O1-B2-O3 0°; O1-B2-O3-H17 0°; O1-B2-C4-C5 -179°; C6-C7-C8-C9 151° | 2.22